Computed positions (Å), a relaxed molecule. Atoms in the order of the SMILES, hydrogens last

{"atoms": ["N", "C", "C", "C", "O", "C", "C", "C", "C", "C", "N", "O", "O", "C", "C", "H", "H", "H", "H", "H", "H", "H", "H", "H", "H", "H", "H"],
 "positions": [[2.12, -1.99, -0.13], [0.68, -2.19, 0.03], [-0.08, -1.68, -1.2], [0.2, -2.6, -2.35], [0.68, -2.27, -3.41], [0.22, -0.22, -1.56], [-0.16, 0.72, -0.45], [-1.48, 1.16, -0.32], [-1.86, 2.0, 0.72], [-0.89, 2.39, 1.63], [-1.28, 3.27, 2.74], [-0.41, 3.61, 3.52], [-2.45, 3.61, 2.8], [0.43, 1.98, 1.53], [0.79, 1.14, 0.49], [2.61, -2.29, 0.7], [2.48, -2.54, -0.9], [0.36, -1.62, 0.9], [0.4, -3.23, 0.2], [-1.14, -1.79, -0.97], [-0.05, -3.67, -2.16], [1.29, -0.13, -1.78], [-0.32, 0.03, -2.47], [-2.22, 0.85, -1.05], [-2.87, 2.35, 0.83], [1.15, 2.31, 2.27], [1.81, 0.79, 0.4]]}

Bonds of each atom but hydrogen, with their lengths:
N1: C2 1.46, H16 1.01, H17 1.01
C2: N1 1.46, C3 1.53, H18 1.09, H19 1.09
C3: C2 1.53, C4 1.50, C6 1.53, H20 1.09
C4: C3 1.50, O5 1.21, H21 1.12
O5: C4 1.21
C6: C3 1.53, C7 1.50, H22 1.10, H23 1.09
C7: C6 1.50, C8 1.40, C15 1.40
C8: C7 1.40, C9 1.39, H24 1.08
C9: C8 1.39, C10 1.39, H25 1.07
C10: C9 1.39, N11 1.47, C14 1.39
N11: C10 1.47, O12 1.22, O13 1.22
O12: N11 1.22
O13: N11 1.22
C14: C10 1.39, C15 1.38, H26 1.08
C15: C7 1.40, C14 1.38, H27 1.08

Double bonds: C4=O5, N11=O12
Aromatic bonds: C7:C8, C7:C15, C8:C9, C9:C10, C10:C14, C14:C15

C3 [C@H]: H20, C4, C6 anticlockwise seen from C2

SMILES: NC[C@H](C=O)Cc1ccc([N+](=O)[O-])cc1